Calculated positions (Å) and forces (eV/Å, ±0.009), distorted molecules. Atoms in the order of the SMILES, hydrogens last

# ClCCOCc1ccccc1

Energy above the relaxed shape: 0.381 eV

atom x y z Fx Fy Fz
Cl1 -2.421 3.631 -0.767 0.001 -0.001 0.010
C2 -1.902 2.662 0.635 0.022 -0.001 -0.020
C3 -0.593 1.979 0.316 -0.021 0.022 -0.003
O4 -0.230 1.251 1.470 0.032 -0.076 -0.019
C5 0.957 0.500 1.279 0.112 0.039 -0.129
C6 0.777 -0.641 0.309 -1.855 -0.419 1.490
C7 1.563 -0.885 -0.749 5.057 4.333 -0.894
C8 1.471 -1.877 -1.649 -0.972 -1.965 -0.989
C9 0.418 -2.764 -1.469 -0.143 -0.385 -0.236
C10 -0.458 -2.592 -0.399 -0.002 0.008 -0.002
C11 -0.277 -1.537 0.485 -0.341 -0.051 0.311
H12 -1.799 3.333 1.481 0.005 0.006 0.004
H13 -2.679 1.933 0.838 -0.013 -0.010 0.002
H14 0.173 2.723 0.075 0.010 0.007 -0.008
H15 -0.715 1.320 -0.548 -0.004 -0.007 0.004
H16 1.766 1.153 0.936 0.017 -0.005 -0.020
H17 1.219 0.121 2.266 -0.009 -0.017 -0.013
H18 2.458 -0.117 -0.911 -1.844 -1.575 0.345
H19 2.149 -2.002 -2.481 0.036 0.170 0.141
H20 0.276 -3.584 -2.158 -0.043 -0.038 0.014
H21 -1.278 -3.281 -0.256 0.006 0.007 -0.003
H22 -0.960 -1.395 1.312 -0.051 -0.040 0.015

# CC(C)(C)[C@@H](CC=O)CC1CC1

Energy above the relaxed shape: 0.531 eV

atom x y z Fx Fy Fz
C1 1.213 1.624 -1.734 1.050 -1.344 -1.243
C2 1.019 1.415 -0.271 0.323 -1.654 0.495
C3 0.077 2.423 0.238 -1.785 1.911 0.867
C4 2.368 1.588 0.398 1.435 0.009 0.245
C5 0.515 -0.042 0.031 -0.507 0.540 -1.451
C6 0.174 -0.280 1.455 1.737 -0.890 2.589
C7 0.441 -1.736 1.980 0.174 1.441 -1.519
O8 1.191 -2.505 1.428 -0.123 -0.060 0.304
C9 -0.721 -0.420 -0.828 0.533 0.409 -1.479
C10 -1.155 -1.842 -0.653 -3.112 0.402 0.827
C11 -2.299 -2.134 0.375 0.743 -0.471 -0.949
C12 -2.588 -2.219 -1.138 1.870 -0.141 1.621
H13 1.884 0.831 -2.180 -0.778 0.619 0.437
H14 0.291 1.643 -2.291 -0.316 0.005 -0.188
H15 1.732 2.543 -1.906 0.236 0.787 -0.100
H16 0.464 3.440 0.061 -0.130 -0.272 -0.114
H17 -0.957 2.396 -0.194 0.939 -0.159 0.059
H18 -0.080 2.384 1.325 0.174 -0.207 -0.142
H19 2.326 1.499 1.491 -0.087 0.007 -0.224
H20 2.775 2.599 0.192 -0.186 -0.475 0.036
H21 3.140 0.839 0.052 -0.911 0.709 0.179
H22 1.349 -0.686 -0.256 -0.102 -0.218 0.041
H23 -0.823 -0.032 1.749 -0.789 0.257 -0.084
H24 0.827 0.334 2.158 -0.632 -0.594 -0.726
H25 -0.084 -1.990 2.895 -0.192 -0.228 0.507
H26 -0.472 -0.291 -1.932 -0.245 -0.025 1.298
H27 -1.584 0.256 -0.624 0.575 -0.371 -0.020
H28 -0.420 -2.599 -0.730 0.586 -0.574 -0.107
H29 -2.740 -1.304 0.926 0.206 -0.110 -0.278
H30 -2.221 -3.061 0.963 -0.139 0.471 -0.495
H31 -2.664 -3.202 -1.569 -0.295 -0.004 -0.075
H32 -3.178 -1.428 -1.545 -0.253 0.229 -0.315